## Reaction energies, computed (gas phase, 298.15 K, machine-learned potential, ±3 kJ/mol)

reaction	type	reaction enthalpy (kJ/mol)	Gibbs energy of reaction (kJ/mol)	log10 K
CC(C)C1CC(C#N)C(=O)O1 + methane (C) = ethane (CC) + CCC1CC(C#N)C(=O)O1	exchange of groups with methane	18.5	13.6	-2.4